Conformers of NCCO[C@H]1[C@H](C=O)OC[C@]1(C=O)C(=O)Nc1ccc(S)cc1, computed (gas phase, atoms numbered as in the SMILES, hydrogens last, ±0.4 kJ/mol)

| conformer | shape | relative energy (kJ/mol) |
| --- | --- | --- |
| 1 | H24-N1-C2-C3 -178°; N1-C2-C3-O4 45°; C2-C3-O4-C5 59°; C3-O4-C5-C6 141°; C5-C6-C7-O8 43°; hydrogen bond N16-H···O13 1.87 Å | 0.00 |
| 2 | H24-N1-C2-C3 -55°; N1-C2-C3-O4 65°; C2-C3-O4-C5 78°; C3-O4-C5-C6 123°; C5-C6-C7-O8 36°; hydrogen bond N16-H···O13 1.83 Å | 0.82 |
| 3 | H24-N1-C2-C3 -170°; N1-C2-C3-O4 67°; C2-C3-O4-C5 -93°; C3-O4-C5-C6 138°; C5-C6-C7-O8 -107°; hydrogen bond N16-H···O9 2.02 Å | 4.71 |
| 4 | H24-N1-C2-C3 -81°; N1-C2-C3-O4 -71°; C2-C3-O4-C5 97°; C3-O4-C5-C6 111°; C5-C6-C7-O8 45°; hydrogen bond N16-H···N1 2.04 Å | 5.20 |
| 5 | H24-N1-C2-C3 60°; N1-C2-C3-O4 180°; C2-C3-O4-C5 178°; C3-O4-C5-C6 80°; C5-C6-C7-O8 -108°; hydrogen bond N16-H···O9 2.03 Å | 11.60 |